**Reaction enthalpies from bond strengths, calculated (isolated molecules, 298.15 K, bond dissociation enthalpies in kJ/mol, ±2 kJ/mol)**

O=C(O)C1CCN(F)C1 + OO → OC1CCN(F)C1 + O=C(O)O: ΔH -266.4 kJ/mol
  broken: C-C in O=C(O)C1CCN(F)C1 378.4, O-O in OO 209.5
  formed: C-O in OC1CCN(F)C1 389.1, C-O in O=C(O)O 465.2

CCOC(=O)NCO + BrBr → CBr + O=C(NCO)OCBr: ΔH -8.3 kJ/mol
  broken: C-C in CCOC(=O)NCO 378.5, Br-Br in BrBr 192.5
  formed: C-Br in CBr 293.5, C-Br in O=C(NCO)OCBr 285.8

CC=C=CS(C)=O + BrBr → Br + CS(=O)C=C=CCBr: ΔH -38.9 kJ/mol
  broken: H-C in CC=C=CS(C)=O 371.1, Br-Br in BrBr 192.5
  formed: H-Br in Br 364.7, C-Br in CS(=O)C=C=CCBr 237.8